**Vibrations, computed (gas phase, harmonic)**

**O=S(=O)(N[C@]12CCNC[C@@H]1CSC2)c1nnc2ccccc2n1, C14H17N5O2S2**

Vibrational wavenumbers, cm⁻¹: 28, 29, 54, 85, 108, 123, 130, 150, 180, 197, 206, 228, 250, 293, 299, 315, 346, 368, 374, 388, 393, 415, 448, 474, 476, 487, 518, 529, 534, 553, 571, 590, 625, 637, 685, 713, 734, 747, 768, 779, 781, 786, 819, 824, 876, 891, 894, 905, 929, 947, 977, 988, 992, 1002, 1012, 1025, 1029, 1068, 1079, 1084, 1106, 1128, 1145, 1148, 1156, 1180, 1181, 1202, 1204, 1230, 1242, 1245, 1278, 1281, 1298, 1310, 1333, 1340, 1356, 1365, 1378, 1382, 1402, 1407, 1426, 1458, 1482, 1486, 1491, 1496, 1503, 1508, 1513, 1517, 1550, 1610, 1658, 3018, 3030, 3033, 3049, 3056, 3073, 3088, 3100, 3108, 3120, 3137, 3192, 3203, 3214, 3218, 3511, 3587
Zero-point energy: 828.2 kJ/mol
Entropy at 298.15 K (vibrations below 60 cm^-1 counted as 60): 585.5 J/(mol K)
Rotational constants (GHz): 0.502, 0.161, 0.145

**C=C[C@H](OC(=O)CC(F)F)C1CC1, C9H12F2O2**

Vibrational wavenumbers, cm⁻¹: 17, 34, 65, 72, 88, 98, 125, 177, 212, 275, 299, 341, 370, 380, 471, 506, 564, 593, 616, 656, 741, 785, 840, 889, 910, 929, 938, 948, 964, 996, 1017, 1042, 1057, 1082, 1087, 1112, 1133, 1138, 1157, 1201, 1206, 1224, 1227, 1265, 1309, 1322, 1349, 1377, 1408, 1434, 1450, 1455, 1464, 1477, 1520, 1698, 1791, 3068, 3078, 3132, 3146, 3149, 3156, 3159, 3171, 3171, 3236, 3252, 3255
Zero-point energy: 525.6 kJ/mol
Entropy at 298.15 K (vibrations below 60 cm^-1 counted as 60): 490.9 J/(mol K)
Rotational constants (GHz): 1.295, 0.420, 0.345

**C#C/C(=C\S(C)(=O)=O)C1CC1, C8H10O2S**

Vibrational wavenumbers, cm⁻¹: 41, 56, 91, 116, 145, 189, 216, 224, 294, 314, 353, 374, 428, 504, 515, 552, 647, 659, 672, 736, 767, 785, 826, 835, 855, 925, 944, 978, 982, 1053, 1077, 1091, 1132, 1161, 1178, 1202, 1236, 1289, 1350, 1381, 1418, 1460, 1466, 1474, 1516, 1640, 2161, 3059, 3150, 3159, 3164, 3173, 3177, 3214, 3240, 3252, 3458
Zero-point energy: 426.8 kJ/mol
Entropy at 298.15 K (vibrations below 60 cm^-1 counted as 60): 450.5 J/(mol K)
Rotational constants (GHz): 1.564, 0.671, 0.546